Bond lengths and angles, computed (gas phase, atoms numbered as in the SMILES, hydrogens last)

C=C[C@H](OC/C=C/[N+](=O)[O-])C(=C)C

| bond | length (Å) |
| --- | --- |
| C1=C2 | 1.330 |
| C2-C3 | 1.500 |
| C3-O4 | 1.419 |
| O4-C5 | 1.405 |
| C5-C6 | 1.486 |
| C6=C7 | 1.326 |
| C7-N8 | 1.455 |
| N8=O9 | 1.225 |
| N8-O10 | 1.222 |
| C3-C11 | 1.515 |
| C11=C12 | 1.334 |
| C11-C13 | 1.498 |

| angle | value (degrees) |
| --- | --- |
| C1-C2-C3 | 125.1 |
| C2-C3-O4 | 108.7 |
| C2-C3-C11 | 110.8 |
| O4-C3-C11 | 111.3 |
| C3-O4-C5 | 112.5 |
| O4-C5-C6 | 110.0 |
| C5-C6-C7 | 123.1 |
| C6-C7-N8 | 120.2 |
| C7-N8-O9 | 115.7 |
| C7-N8-O10 | 119.3 |
| O9-N8-O10 | 125.0 |
| C3-C11-C12 | 120.4 |
| C3-C11-C13 | 116.3 |
| C12-C11-C13 | 123.4 |

C=C[C@H](OC/C=C\[N+](=O)[O-])C(=C)C

| bond | length (Å) |
| --- | --- |
| C1=C2 | 1.330 |
| C2-C3 | 1.500 |
| C3-O4 | 1.417 |
| O4-C5 | 1.413 |
| C5-C6 | 1.492 |
| C6=C7 | 1.330 |
| C7-N8 | 1.448 |
| N8=O9 | 1.224 |
| N8-O10 | 1.226 |
| C3-C11 | 1.515 |
| C11=C12 | 1.334 |
| C11-C13 | 1.498 |

| angle | value (degrees) |
| --- | --- |
| C1-C2-C3 | 125.1 |
| C2-C3-O4 | 108.8 |
| C2-C3-C11 | 110.8 |
| O4-C3-C11 | 111.6 |
| C3-O4-C5 | 112.1 |
| O4-C5-C6 | 106.4 |
| C5-C6-C7 | 129.1 |
| C6-C7-N8 | 122.9 |
| C7-N8-O9 | 116.4 |
| C7-N8-O10 | 118.6 |
| O9-N8-O10 | 125.0 |
| C3-C11-C12 | 120.4 |
| C3-C11-C13 | 116.4 |
| C12-C11-C13 | 123.2 |